Reaction enthalpies from bond strengths, computed (gas phase, 298.15 K, bond dissociation enthalpies in kJ/mol, ±3 kJ/mol)

O=Cc1ccc2cccc(CO)c2c1 + hydrogen chloride (Cl) → O=Cc1ccc2cccc(CO)c2c1Cl + hydrogen ([H][H]); broken C-H in O=Cc1ccc2cccc(CO)c2c1 474.8, Cl-H in hydrogen chloride (Cl) 431.1; formed C-Cl in O=Cc1ccc2cccc(CO)c2c1Cl 369.6, H-H in hydrogen ([H][H]) 435.4; ΔH 905.9 - 805.0 = 100.9 kJ/mol